## Geometry, calculated (isolated molecules, Å, at the energy minimum)

22
C10H8ClNO2
C -1.4992 1.6064 -1.2387
C 1.4254 -1.1856 0.9870
H -1.3843 -1.6574 -1.5927
C -0.6098 -1.4978 -0.8538
H 0.2733 2.4051 -0.3395
H -1.1482 3.4064 -0.1675
H -2.7423 0.0986 -0.4089
C -0.7008 -0.4069 -0.0373
C -1.8151 0.5981 -0.1382
N 0.4786 0.7342 1.7978
O 1.6586 0.4409 2.4859
Cl 3.6317 -1.2148 2.6960
C 1.4820 -2.3093 0.1192
H 0.4627 -3.2795 -1.4644
H 2.2943 -3.0181 0.1785
C 0.3560 -0.2443 0.9129
C -0.6125 2.7609 -0.8651
C 0.4684 -2.4429 -0.7810
O -1.9393 1.4523 -2.3551
H -1.9345 1.1087 0.8172
H -0.3376 3.3237 -1.7513
C 2.1923 -0.6785 1.9992

Structure: CC(=O)Cc1cccc2c(Cl)onc12

22
C9H9NO3
H 1.5569 -0.9305 1.2772
C -1.8902 -2.2987 -0.0149
H -0.1135 -2.4181 1.1727
H -3.5679 -1.9028 -1.3002
O -1.1688 2.1091 -1.9629
C -0.6562 -1.8447 0.4335
H 2.9623 2.0941 0.4483
H 2.4483 2.6423 2.0593
C -2.6070 -1.5599 -0.9469
O 0.8672 1.4988 -1.5641
C 1.2391 -0.2218 0.5078
C -0.0874 -0.6614 -0.0364
C 1.2105 1.1532 1.1614
H 2.0080 -0.2214 -0.2631
O 0.1720 1.6950 1.4605
N -0.3453 1.3192 -1.5341
H -2.6144 0.2441 -2.1312
H -2.2915 -3.2252 0.3698
C 2.5535 1.7794 1.4097
C -0.8401 0.0575 -0.9691
C -2.0820 -0.3665 -1.4192
H 3.2466 1.0581 1.8419

Structure: CC(=O)Cc1ccccc1[N+](=O)[O-]

37
C15H17N3O2
N -0.9698 1.3687 1.6134
H -4.3654 -0.9384 0.2143
H -1.1196 -0.0265 -2.5952
H -4.2126 0.7940 -0.0280
C 0.6065 1.2626 -0.2179
C -1.8213 -1.4633 -0.2483
N -2.4958 -0.2856 -0.4576
H -3.3561 -2.8796 0.6349
H 1.9583 -1.2698 0.0255
H 3.2485 2.1987 -0.6584
C 0.0746 1.5794 2.4222
N -0.5495 -1.6065 -0.5659
H -3.4768 0.0517 1.4011
C -1.3216 -3.5354 0.2249
C 3.0290 -1.1423 0.2024
H 3.5654 -2.0037 -0.1829
H -2.4458 1.7275 -0.7519
C -2.3641 -2.6804 0.2777
H -1.2101 -4.5691 0.5010
C -0.9094 0.8890 -2.0499
C -3.6977 -0.0894 0.3408
H 1.0783 1.8119 -2.2475
O 4.1926 0.0656 -1.4907
C 1.3946 1.6292 1.9840
H -1.2183 1.7252 -2.6744
H 3.1657 -1.0549 1.2807
C 1.6899 1.4625 0.6322
O -0.2322 -2.9427 -0.2721
C 3.5045 0.1014 -0.4956
C 0.5914 1.0062 -1.6959
H -0.1529 1.7084 3.4725
H 1.1227 0.0837 -1.9305
C 3.0962 1.4424 0.1110
C -1.7130 0.9221 -0.7274
C -0.6700 1.2189 0.3247
H 2.1888 1.7902 2.7013
H 3.7949 1.6483 0.9256

Structure: CC(=O)Cc1ccnc2c1CC[C@H]2N(C)c1ccon1